Bond dissociation enthalpies (computed, isolated molecules, 298.15 K, some bonds left out, machine-learned potential, ±0.5 kcal/mol):

C#Cc1ccc2c(C(C)=O)c[nH]c2c1

| bond | radicals formed | bond dissociation enthalpy (kcal/mol) |
| --- | --- | --- |
| C-C | C#Cc1ccc2c([C]=O)c[nH]c2c1 + methyl radical, [CH3] | 84.5 |
| N-H | C#Cc1ccc2c(c1)[N]C=C2C(C)=O + hydrogen atom, [H] | 93.4 |
| C-H | C#Cc1ccc2c(C([CH2])=O)c[nH]c2c1 + hydrogen atom, [H] | 96.7 |
| C-C | C#Cc1ccc2[c]c[nH]c2c1 + acetyl radical, C[C]=O | 107.7 |
| C-H | C#Cc1c[c]c2c(C(C)=O)c[nH]c2c1 + hydrogen atom, [H] | 113.4 |
| C-H | C#Cc1[c]cc2c(C(C)=O)c[nH]c2c1 + hydrogen atom, [H] | 114.2 |
| C-H | C#Cc1[c]c2[nH]cc(C(C)=O)c2cc1 + hydrogen atom, [H] | 114.9 |
| C-H | C#Cc1ccc2c(C(C)=O)[c][nH]c2c1 + hydrogen atom, [H] | 118.9 |
| C-H | [C]#Cc1ccc2c(C(C)=O)c[nH]c2c1 + hydrogen atom, [H] | 129.0 |
| C-C | [C]#C + CC(=O)c1c[nH]c2c[c]ccc12 | 140.2 |

CC(CCN(C)C)[N+](=O)[O-]

| bond | radicals formed | bond dissociation enthalpy (kcal/mol) |
| --- | --- | --- |
| C-N | C[CH]CCN(C)C + O=[N+][O-] | 63.7 |
| C-N | C[N]CCC(C)[N+](=O)[O-] + methyl radical, [CH3] | 77.6 |
| C-N | [CH2]CC(C)[N+](=O)[O-] + C[N]C | 80.2 |
| C-C | [CH2]C(C)[N+](=O)[O-] + [CH2]N(C)C | 83.4 |
| C-C | C[CH][N+](=O)[O-] + [CH2]CN(C)C | 87.4 |
| C-C | methyl radical, [CH3] + CN(C)CC[CH][N+](=O)[O-] | 88.2 |
| C-H | CC(C[CH]N(C)C)[N+](=O)[O-] + hydrogen atom, [H] | 91.6 |
| C-H | [CH2]N(C)CCC(C)[N+](=O)[O-] + hydrogen atom, [H] | 92.3 |
| C-H | C[C](CCN(C)C)[N+](=O)[O-] + hydrogen atom, [H] | 93.1 |
| C-H | CC([CH]CN(C)C)[N+](=O)[O-] + hydrogen atom, [H] | 99.5 |
| C-H | [CH2]C(CCN(C)C)[N+](=O)[O-] + hydrogen atom, [H] | 102.9 |

CC1(F)CCC2CC2C1

| bond | radicals formed | bond dissociation enthalpy (kcal/mol) |
| --- | --- | --- |
| C-C | methyl radical, [CH3] + F[C]1CCC2CC2C1 | 91.0 |
| C-H | CC1(F)[CH]C2CC2CC1 + hydrogen atom, [H] | 95.2 |
| C-H | CC1(F)C[CH]C2CC2C1 + hydrogen atom, [H] | 95.7 |
| C-H | CC1(F)[CH]CC2CC2C1 + hydrogen atom, [H] | 99.9 |
| C-H | [CH2]C1(F)CCC2CC2C1 + hydrogen atom, [H] | 103.3 |
| C-H | CC1(F)CC[C]2CC2C1 + hydrogen atom, [H] | 105.6 |
| C-H | CC1(F)CCC2C[C]2C1 + hydrogen atom, [H] | 105.7 |
| C-H | CC1(F)CCC2[CH]C2C1 + hydrogen atom, [H] | 108.1 |
| C-F | C[C]1CCC2CC2C1 + fluorine atom, [F] | 115.7 |

CON1CCOC(Cl)C1

| bond | radicals formed | bond dissociation enthalpy (kcal/mol) |
| --- | --- | --- |
| N-O | methoxy radical, C[O] + ClC1C[N]CCO1 | 55.4 |
| C-O | methyl radical, [CH3] + [O]N1CCOC(Cl)C1 | 55.5 |
| C-Cl | CON1C[CH]OCC1 + chlorine atom, [Cl] | 84.0 |
| C-H | CON1[CH]COC(Cl)C1 + hydrogen atom, [H] | 96.0 |
| C-H | CON1CCO[C](Cl)C1 + hydrogen atom, [H] | 96.8 |
| C-H | [CH2]ON1CCOC(Cl)C1 + hydrogen atom, [H] | 97.1 |
| C-H | CON1C[CH]OC(Cl)C1 + hydrogen atom, [H] | 99.0 |

COc1nncc2c(C(F)(F)F)nc(C(=O)O)nc12

| bond | radicals formed | bond dissociation enthalpy (kcal/mol) |
| --- | --- | --- |
| C-O | methyl radical, [CH3] + [O]c1nncc2c(C(F)(F)F)nc(C(=O)O)nc12 | 74.7 |
| C-C | COc1nncc2c(C(F)(F)F)n[c]nc12 + O=[C]O | 98.4 |
| C-C | COc1nncc2[c]nc(C(=O)O)nc12 + F[C](F)F | 98.7 |
| C-H | [CH2]Oc1nncc2c(C(F)(F)F)nc(C(=O)O)nc12 + hydrogen atom, [H] | 99.9 |
| C-O | methoxy radical, C[O] + O=C(O)c1nc(C(F)(F)F)c2cnn[c]c2n1 | 106.4 |
| C-O | COc1nncc2c(C(F)(F)F)nc([C]=O)nc12 + hydroxyl radical, [OH] | 109.1 |
| C-H | COc1nn[c]c2c(C(F)(F)F)nc(C(=O)O)nc12 + hydrogen atom, [H] | 109.5 |
| O-H | COc1nncc2c(C(F)(F)F)nc(C([O])=O)nc12 + hydrogen atom, [H] | 111.0 |
| C-F | COc1nncc2c([C](F)F)nc(C(=O)O)nc12 + fluorine atom, [F] | 113.8 |

COC(=O)c1ccc(S(C)(=O)=O)[nH]1

| bond | radicals formed | bond dissociation enthalpy (kcal/mol) |
| --- | --- | --- |
| C-S | COC(=O)c1ccc([S](=O)=O)[nH]1 + methyl radical, [CH3] | 72.6 |
| C-S | COC(=O)c1cc[c][nH]1 + C[S](=O)=O | 88.7 |
| C-O | methyl radical, [CH3] + CS(=O)(=O)c1ccc(C([O])=O)[nH]1 | 90.4 |
| C-H | [CH2]OC(=O)c1ccc(S(C)(=O)=O)[nH]1 + hydrogen atom, [H] | 99.5 |
| C-O | methoxy radical, C[O] + CS(=O)(=O)c1ccc([C]=O)[nH]1 | 101.7 |
| N-H | COC(=O)C1=CC=C(S(C)(=O)=O)[N]1 + hydrogen atom, [H] | 101.8 |
| C-H | [CH2]S(=O)(=O)c1ccc(C(=O)OC)[nH]1 + hydrogen atom, [H] | 103.7 |
| C-C | CO[C]=O + CS(=O)(=O)c1cc[c][nH]1 | 116.4 |
| C-H | COC(=O)c1[c]cc(S(C)(=O)=O)[nH]1 + hydrogen atom, [H] | 120.5 |
| C-H | COC(=O)c1c[c]c(S(C)(=O)=O)[nH]1 + hydrogen atom, [H] | 120.8 |